Bond lengths and angles, calculated (gas phase, atoms numbered as in the SMILES, hydrogens last)

**O=C(N[C@]12CCN[C@H]1SCC2)N[C@@]1([N+](=O)[O-])[C@@H](O)C[C@H]1Br**

bond: length (Å)
- O1=C2: 1.224
- C2-N3: 1.356
- N3-C4: 1.461
- C4-C5: 1.553
- C5-C6: 1.536
- C6-N7: 1.465
- N7-C8: 1.441
- C8-S9: 1.846
- S9-C10: 1.820
- C10-C11: 1.522
- C2-N12: 1.389
- N12-C13: 1.406
- C13-N14: 1.532
- N14=O15: 1.216
- N14-O16: 1.221
- C13-C17: 1.566
- C17-O18: 1.386
- C17-C19: 1.539
- C19-C20: 1.529
- C20-Br21: 1.927
- C8-C4: 1.539
- C20-C13: 1.540
- C11-C4: 1.522

angle: value (degrees)
- O1-C2-N3: 124.1
- O1-C2-N12: 121.8
- N3-C2-N12: 114.1
- C2-N3-C4: 120.9
- N3-C4-C5: 111.8
- N3-C4-C8: 106.5
- N3-C4-C11: 112.5
- C5-C4-C8: 102.8
- C5-C4-C11: 114.1
- C8-C4-C11: 108.3
- C4-C5-C6: 105.7
- C5-C6-N7: 102.9
- C6-N7-C8: 105.9
- N7-C8-S9: 117.3

**O=C(N[C@]12CCO[C@@H]1NCO2)c1ncnc2cnnnc12**

bond: length (Å)
- O1=C2: 1.215
- C2-N3: 1.351
- N3-C4: 1.463
- C4-C5: 1.515
- C5-C6: 1.569
- C6-O7: 1.464
- O7-C8: 1.395
- C8-N9: 1.441
- N9-C10: 1.462
- C10-O11: 1.495
- C2-C12: 1.509
- C12:N13: 1.310
- N13:C14: 1.366
- C14:N15: 1.310
- N15:C16: 1.359
- C16:C17: 1.411
- C17:N18: 1.310
- N18:N19: 1.370
- N19:N20: 1.287
- N20:C21: 1.363
- C8-C4: 1.511
- C21:C12: 1.419
- O11-C4: 1.390
- C21:C16: 1.385

angle: value (degrees)
- O1-C2-N3: 124.5
- O1-C2-C12: 118.2
- N3-C2-C12: 117.3
- C2-N3-C4: 125.8
- N3-C4-C5: 110.3
- N3-C4-C8: 108.3
- N3-C4-O11: 110.3
- C5-C4-C8: 99.0
- C5-C4-O11: 124.8
- C8-C4-O11: 101.9
- C4-C5-C6: 98.7
- C5-C6-O7: 108.4
- C6-O7-C8: 102.3
- O7-C8-N9: 122.9